Vibrations, calculated (gas phase, harmonic):

**COC(=O)[C@]12CC[C@H]1CC[C@H]2C[C@@H]1CCOC1, C14H22O3**

Vibrational wavenumbers, cm⁻¹: 20, 41, 51, 63, 83, 89, 113, 152, 161, 164, 185, 236, 274, 278, 298, 342, 377, 382, 440, 461, 545, 575, 591, 606, 673, 735, 753, 772, 812, 835, 855, 866, 879, 921, 924, 934, 960, 970, 977, 983, 986, 996, 1030, 1044, 1065, 1081, 1086, 1093, 1117, 1145, 1157, 1170, 1186, 1189, 1197, 1200, 1207, 1224, 1229, 1240, 1246, 1256, 1273, 1281, 1284, 1297, 1311, 1325, 1331, 1337, 1351, 1355, 1373, 1379, 1390, 1403, 1424, 1478, 1479, 1487, 1492, 1495, 1496, 1496, 1508, 1510, 1530, 1540, 1777, 2982, 3012, 3025, 3028, 3034, 3037, 3044, 3046, 3059, 3061, 3063, 3081, 3089, 3092, 3094, 3100, 3101, 3113, 3119, 3142, 3144, 3175
Zero-point energy: 216.7 kcal/mol
Entropy at 298.15 K (vibrations below 60 cm^-1 counted as 60): 548.8 J/(mol K)
Rotational constants (GHz): 0.708, 0.351, 0.294

**COC(=O)[C@]12CC[C@H]1CC[C@@H]2C[C@H]1CCOC1, C14H22O3**

Vibrational wavenumbers, cm⁻¹: 37, 44, 48, 66, 82, 101, 106, 149, 155, 170, 171, 215, 246, 270, 300, 333, 371, 412, 428, 472, 484, 580, 598, 648, 672, 690, 765, 793, 808, 837, 860, 868, 874, 911, 921, 926, 949, 969, 974, 983, 992, 1009, 1026, 1066, 1080, 1093, 1096, 1108, 1126, 1145, 1156, 1170, 1176, 1184, 1196, 1204, 1213, 1217, 1229, 1235, 1243, 1252, 1263, 1271, 1280, 1293, 1312, 1324, 1328, 1339, 1344, 1360, 1373, 1377, 1389, 1404, 1424, 1477, 1486, 1489, 1492, 1496, 1498, 1504, 1508, 1508, 1528, 1538, 1773, 2991, 3003, 3010, 3018, 3037, 3044, 3046, 3050, 3058, 3062, 3064, 3071, 3080, 3089, 3094, 3099, 3111, 3111, 3120, 3134, 3144, 3176
Zero-point energy: 216.6 kcal/mol
Entropy at 298.15 K (vibrations below 60 cm^-1 counted as 60): 551.0 J/(mol K)
Rotational constants (GHz): 0.663, 0.349, 0.292

**COC(=O)[C@]12CC[C@H]1CCC[C@H]2/C(C)=N/c1cnnn1/C=N\O, C15H21N5O3**

Vibrational wavenumbers, cm⁻¹: 19, 40, 53, 58, 63, 90, 101, 114, 130, 146, 153, 168, 177, 198, 208, 235, 249, 257, 279, 283, 311, 335, 355, 385, 402, 439, 456, 508, 526, 558, 570, 612, 616, 652, 689, 704, 716, 727, 747, 772, 787, 793, 836, 841, 873, 875, 884, 889, 893, 922, 959, 968, 972, 996, 1000, 1009, 1020, 1031, 1037, 1067, 1094, 1119, 1125, 1143, 1152, 1167, 1186, 1195, 1209, 1220, 1223, 1238, 1256, 1258, 1273, 1276, 1281, 1294, 1316, 1319, 1330, 1337, 1361, 1368, 1372, 1376, 1395, 1397, 1409, 1434, 1476, 1480, 1486, 1492, 1493, 1494, 1495, 1502, 1507, 1521, 1556, 1579, 1663, 1700, 1771, 3025, 3034, 3037, 3038, 3052, 3066, 3067, 3070, 3074, 3076, 3087, 3100, 3110, 3126, 3142, 3151, 3155, 3183, 3241, 3297, 3473
Zero-point energy: 228.3 kcal/mol
Entropy at 298.15 K (vibrations below 60 cm^-1 counted as 60): 636.1 J/(mol K)
Rotational constants (GHz): 0.433, 0.195, 0.154

**COC(=O)[C@]12CC[C@H]1CCC[C@H]2/C(C)=N\c1cnnn1/C=N/O, C15H21N5O3**

Vibrational wavenumbers, cm⁻¹: 24, 26, 41, 53, 67, 81, 92, 114, 128, 143, 150, 160, 167, 176, 189, 224, 241, 250, 279, 284, 324, 347, 352, 364, 373, 384, 396, 436, 469, 480, 493, 524, 552, 616, 642, 682, 702, 731, 745, 767, 785, 800, 835, 844, 866, 875, 888, 896, 926, 944, 962, 969, 972, 978, 1002, 1006, 1013, 1036, 1046, 1070, 1093, 1112, 1119, 1125, 1143, 1144, 1186, 1196, 1210, 1224, 1233, 1242, 1254, 1258, 1269, 1281, 1286, 1292, 1311, 1314, 1327, 1332, 1345, 1358, 1372, 1375, 1392, 1395, 1412, 1426, 1470, 1477, 1479, 1489, 1493, 1494, 1496, 1498, 1507, 1509, 1520, 1571, 1706, 1722, 1770, 3029, 3039, 3041, 3050, 3066, 3068, 3072, 3072, 3076, 3083, 3085, 3101, 3105, 3129, 3146, 3149, 3158, 3180, 3189, 3284, 3849
Zero-point energy: 227.6 kcal/mol
Entropy at 298.15 K (vibrations below 60 cm^-1 counted as 60): 647.8 J/(mol K)
Rotational constants (GHz): 0.422, 0.182, 0.162

**COC(=O)[C@]12CC[C@H]1CCC[C@@H]2/C(C)=N/c1cnnn1/C=N/O, C15H21N5O3**

Vibrational wavenumbers, cm⁻¹: 34, 42, 54, 84, 94, 104, 120, 125, 141, 144, 170, 173, 182, 190, 204, 210, 228, 248, 291, 322, 325, 335, 366, 380, 390, 406, 428, 451, 471, 524, 549, 577, 615, 623, 651, 664, 686, 699, 756, 772, 788, 810, 828, 834, 864, 881, 890, 898, 929, 942, 952, 974, 980, 982, 1012, 1019, 1032, 1045, 1060, 1062, 1100, 1114, 1118, 1125, 1148, 1166, 1171, 1184, 1205, 1218, 1222, 1236, 1244, 1260, 1270, 1283, 1296, 1303, 1309, 1316, 1321, 1344, 1346, 1369, 1376, 1392, 1398, 1403, 1405, 1463, 1477, 1479, 1482, 1491, 1494, 1496, 1497, 1504, 1507, 1511, 1524, 1577, 1702, 1717, 1756, 3024, 3029, 3041, 3042, 3044, 3054, 3066, 3070, 3073, 3082, 3083, 3102, 3116, 3128, 3145, 3147, 3150, 3180, 3192, 3284, 3659
Zero-point energy: 228.2 kcal/mol
Entropy at 298.15 K (vibrations below 60 cm^-1 counted as 60): 628.5 J/(mol K)
Rotational constants (GHz): 0.442, 0.196, 0.174

**COC(=O)[C@]12CCC[C@H]1C[C@H](S)CN2[C@@H](C)c1cnno1, C14H21N3O3S**

Vibrational wavenumbers, cm⁻¹: 15, 30, 53, 67, 72, 98, 106, 115, 152, 162, 168, 187, 196, 229, 242, 256, 270, 305, 313, 322, 349, 359, 385, 401, 425, 438, 488, 536, 590, 614, 644, 658, 674, 686, 703, 714, 750, 762, 795, 808, 818, 846, 885, 900, 920, 939, 946, 970, 977, 986, 1001, 1015, 1025, 1046, 1060, 1071, 1088, 1098, 1108, 1115, 1126, 1141, 1183, 1185, 1201, 1217, 1219, 1232, 1245, 1253, 1266, 1278, 1288, 1295, 1308, 1325, 1334, 1341, 1343, 1350, 1368, 1378, 1397, 1409, 1413, 1418, 1440, 1476, 1483, 1489, 1495, 1496, 1499, 1507, 1509, 1516, 1522, 1604, 1783, 2681, 2973, 3016, 3049, 3053, 3064, 3065, 3066, 3074, 3075, 3083, 3095, 3096, 3116, 3128, 3135, 3147, 3147, 3150, 3180, 3291
Zero-point energy: 218.7 kcal/mol
Entropy at 298.15 K (vibrations below 60 cm^-1 counted as 60): 610.5 J/(mol K)
Rotational constants (GHz): 0.356, 0.276, 0.218